## Computed geometry (gas phase, Å, at the energy minimum)

13
C6H5NO
H 0.393 -1.048 -1.520
C 0.177 1.271 1.308
C -1.188 -0.893 1.061
H 0.818 -0.823 1.798
C 0.588 0.737 0.206
H -0.060 2.131 1.903
C -2.245 -1.443 0.873
H 1.103 -0.249 -2.884
H -3.182 -1.921 0.723
C 1.058 0.866 -1.187
N 0.922 -0.283 -1.898
O 1.526 1.894 -1.628
C 0.091 -0.239 1.246

Structure: C#C[C@@H]1C=C1C(N)=O

47
C17H26N2O2
H 1.167 1.152 0.201
C -2.104 -1.584 -1.692
C -3.544 -1.442 0.170
H 0.690 0.094 4.827
H 2.096 2.569 -1.617
H -0.761 0.146 0.770
C -4.756 0.297 -1.962
H -6.061 -0.891 -0.963
C 1.877 0.730 -0.514
H 2.834 3.041 0.699
O 1.597 -0.233 -2.689
H 3.408 1.427 -1.836
H 1.965 1.323 4.831
H -4.036 0.196 -2.773
H 4.159 3.324 -0.417
C -3.297 -2.342 -2.155
H 4.890 2.050 1.615
H -4.067 -0.608 0.641
C -2.218 -1.076 -0.420
C 2.732 1.853 -1.093
N -0.897 -1.248 -2.199
C 3.538 0.416 1.351
N -5.305 -1.010 -1.623
H 0.564 1.509 3.774
H 2.686 -0.683 3.530
C -0.215 -0.506 -1.258
C 1.255 0.787 4.205
H 2.159 -1.096 0.629
H -3.661 -2.063 -3.143
H -0.503 -1.452 -3.102
H -3.114 -3.419 -2.160
C 3.522 2.548 0.011
C -4.349 -1.964 -1.069
H 1.261 -0.518 2.497
C 1.112 -0.010 -1.586
H -3.449 -2.230 0.921
C -1.022 -0.387 -0.129
H 4.189 -0.317 1.846
C 4.376 1.554 0.792
H 5.138 1.126 0.134
H 3.474 -0.713 -0.470
H -5.565 0.933 -2.315
H -4.250 0.805 -1.133
C 1.978 0.040 3.109
C 2.761 -0.276 0.234
H -4.930 -2.843 -0.794
O 2.675 0.987 2.326

Structure: CCO[C@@H]1CCC[C@@H](C(=O)c2cc3c([nH]2)C[C@H](NC)C3)C1

37
C17H16N2O2
H 4.421 2.490 2.752
C 0.781 0.468 4.508
C 0.129 -0.888 2.590
H -2.412 -3.479 -0.494
H 0.211 2.533 -0.819
C 1.836 0.946 3.735
H -0.770 0.448 -4.451
C 3.541 1.903 2.946
H -0.051 2.611 -3.286
H 0.637 0.803 5.524
H 2.442 -1.033 0.190
H -0.899 -0.853 4.472
N -1.497 -1.641 -0.542
C -1.114 0.748 -3.460
N 2.857 1.856 4.033
H -0.746 0.583 0.435
C -2.130 -1.547 -3.243
C -0.066 -0.455 3.911
H -1.478 2.208 -1.222
H -0.562 -1.595 2.148
H -2.041 1.310 -3.612
H 0.901 1.201 -2.840
C 1.385 -0.848 0.378
C -1.449 -0.484 -2.656
C 2.003 0.503 2.430
O 3.110 1.123 1.915
C -0.092 1.647 -2.778
C -1.144 -0.586 -1.294
H -2.385 -1.505 -4.295
O 1.028 0.171 -0.550
C -2.145 -2.645 -1.131
H 0.823 -1.762 0.188
H -3.005 -3.489 -2.909
C -2.479 -2.649 -2.479
C -0.457 1.826 -1.311
C -0.363 0.498 -0.586
C 1.178 -0.420 1.802

Structure: c1cnc2c(c1)CCC[C@@H]2OCc1cccc2ncoc12

42
C11H23BN2O5
N 1.885 1.975 -0.637
H -1.067 -1.551 -0.503
H 2.601 1.792 1.237
C -1.411 1.089 -2.720
H -0.930 2.060 -2.832
H -2.585 -0.916 -1.159
C -0.502 0.680 1.049
C 0.200 -2.884 -3.991
H 1.296 -3.308 2.418
H 2.718 1.488 -0.953
H -0.614 -0.891 3.686
H -2.165 1.360 -0.112
H -2.033 1.593 2.270
H -2.487 1.249 -2.626
C 1.459 0.054 2.466
H -0.563 2.573 2.079
H -0.667 2.216 -0.439
C -1.086 1.227 -0.251
H 2.554 0.051 2.506
H 1.183 0.699 4.525
C -1.345 -1.864 -2.568
H -1.239 0.520 -3.634
O -0.161 -1.712 3.447
B 0.964 -1.431 2.737
O -0.043 -2.101 -2.819
H -0.203 -2.385 -4.869
H 1.329 -0.228 0.329
O -2.234 -2.286 -3.263
H 0.208 0.228 -1.631
H 1.278 -2.976 -4.063
O 1.696 -2.458 2.220
C 1.029 0.529 1.065
H 2.021 2.961 -0.808
H -0.264 -3.862 -3.897
C -1.514 -1.013 -1.340
C -0.946 1.556 2.213
H 1.305 2.036 3.369
C 0.922 1.023 3.519
N 1.700 1.802 0.772
O -0.503 1.053 3.472
H -0.921 -0.316 1.227
C -0.864 0.367 -1.494

Structure: COC(=O)C[C@@H](C)C[C@@H]1COC[C@@H](B(O)O)[C@@H]1NN